Computed isomers (isolated molecules, 298.15 K)

C8H14N4O2S2 (±1.1 kJ/mol)

isomer	enthalpy above the lowest of these (kJ/mol)
C[C@]1(C[C@@H](Cn2ccnn2)S(N)(=O)=O)CS1	0.0
C[C@]1(C[C@H](Cn2ccnn2)S(N)(=O)=O)CS1	1.6

C7H9N3O2 (±2 kJ/mol)

isomer	enthalpy above the lowest of these (kJ/mol)
CNc1cc(O)nc(C(C)=O)n1	0.0
COc1ncc(NC(C)=O)cn1	34.4
CN(C)c1cnc(C(=O)O)nc1	58.2
CC(=O)OC[C@](N)(C#N)CC#N	69.5
CN(C)c1cnccc1[N+](=O)[O-]	385.0